**Reaction energies, calculated (isolated molecules, 298.15 K, from a machine-learned potential, ±0.03 eV)**

reaction: type, heat of reaction (eV)
Fc1cnc(Cl)nc1 + O[N+](=O)[O-] ⇌ O=[N+]([O-])c1nc(Cl)ncc1F + O: nitration of the aromatic ring with nitric acid, -0.846
Fc1cnc(Cl)nc1 + ClCl ⇌ Fc1cnc(Cl)nc1Cl + Cl: chlorination of the aromatic ring, -1.218
Fc1cnc(F)nc1 + O[N+](=O)[O-] ⇌ O=[N+]([O-])c1nc(F)ncc1F + O: nitration of the aromatic ring with nitric acid, -0.835
Fc1cnc(F)nc1 + ClCl ⇌ Fc1ncc(F)c(Cl)n1 + Cl: chlorination of the aromatic ring, -1.213
Fc1cnc(S)nc1 + ClCl ⇌ Fc1cnc(S)nc1Cl + Cl: chlorination of the aromatic ring, -1.238
Fc1cnc(S)nc1 + O[N+](=O)[O-] ⇌ O=[N+]([O-])c1nc(S)ncc1F + O: nitration of the aromatic ring with nitric acid, -0.895
Fc1cncnc1 + ClCl ⇌ Fc1cncnc1Cl + Cl: chlorination of the aromatic ring, -1.240
Fc1cncnc1 + ClCl ⇌ Fc1cnc(Cl)nc1 + Cl: chlorination of the aromatic ring, -1.235
Fc1cncnc1 + O[N+](=O)[O-] ⇌ O=[N+]([O-])c1ncncc1F + O: nitration of the aromatic ring with nitric acid, -0.901
Fc1cncnc1 + O[N+](=O)[O-] ⇌ O=[N+]([O-])c1ncc(F)cn1 + O: nitration of the aromatic ring with nitric acid, -0.992
Fc1ncc(S)cn1 + O[N+](=O)[O-] ⇌ O=[N+]([O-])c1nc(F)ncc1S + O: nitration of the aromatic ring with nitric acid, -1.014
Fc1ncc(S)cn1 + ClCl ⇌ Fc1ncc(S)c(Cl)n1 + Cl: chlorination of the aromatic ring, -1.300
N#Cc1cnc(S)nc1 + O[N+](=O)[O-] ⇌ N#Cc1cnc(S)nc1[N+](=O)[O-] + O: nitration of the aromatic ring with nitric acid, -0.890
N#Cc1cnc(S)nc1 + O ⇌ NC(=O)c1cnc(S)nc1: addition of water to the C≡N bond, -0.825
N#Cc1cnc(S)nc1 + ClCl ⇌ N#Cc1cnc(S)nc1Cl + Cl: chlorination of the aromatic ring, -1.253
N#Cc1cnc(S)nc1 + C ⇌ C#N + Cc1cnc(S)nc1: exchange of groups with methane, 0.262